# Reaction enthalpies from bond strengths, computed (isolated molecules, 298.15 K, bond dissociation enthalpies in kcal/mol, machine-learned potential, ±0.6 kcal/mol)

CC(C)(C)CCc1cccc(Br)c1 + N → CC(C)(C)CCc1cccc(N)c1 + Br
Broken: C-Br in CC(C)(C)CCc1cccc(Br)c1 82.2, N-H in N 107.2
Formed: C-N in CC(C)(C)CCc1cccc(N)c1 103.8, Br-H in Br 87.2
ΔH = 189.4 - 191.0 = -1.6 kcal/mol